Effects of one substituent, calculated (gas phase, 298.15 K, from a machine-learned potential, ±2 kJ/mol)

Bond dissociation enthalpy

| substituent | molecule | product | bond dissociation enthalpy (kJ/mol) |
| --- | --- | --- | --- |
| H | 1-aminomethylnaphthalene (NCc1cccc2ccccc12) | NCc1c[c]cc2ccccc12 + [H] | 471.2 |
| carboxy | NCc1cccc2ccc(C(=O)O)cc12 | NCc1c[c]cc2ccc(C(=O)O)cc12 + [H] | 471.4 |
| trifluoromethyl | NCc1cccc2ccc(C(F)(F)F)cc12 | NCc1c[c]cc2ccc(C(F)(F)F)cc12 + [H] | 472.1 |
| chloro | NCc1cccc2ccc(Cl)cc12 | NCc1c[c]cc2ccc(Cl)cc12 + [H] | 472.4 |
| methoxy | COc1ccc2cccc(CN)c2c1 | COc1ccc2c[c]cc(CN)c2c1 + [H] | 472.6 |

| substituent | molecule | product | bond dissociation enthalpy (kJ/mol) |
| --- | --- | --- | --- |
| methoxy | COc1ccc(P(=O)(O)O)o1 | COc1c[c]c(P(=O)(O)O)o1 + [H] | 504.8 |
| vinyl | C=Cc1ccc(P(=O)(O)O)o1 | C=Cc1c[c]c(P(=O)(O)O)o1 + [H] | 506.4 |
| chloro | O=P(O)(O)c1ccc(Cl)o1 | O=P(O)(O)c1[c]cc(Cl)o1 + [H] | 506.7 |
| H | 2-phosphonofuran (O=P(O)(O)c1ccco1) | O=P(O)(O)c1[c]cco1 + [H] | 506.7 |
| cyano | N#Cc1ccc(P(=O)(O)O)o1 | N#Cc1c[c]c(P(=O)(O)O)o1 + [H] | 509.7 |

Proton affinity

| substituent | molecule | product | proton affinity (kJ/mol) |
| --- | --- | --- | --- |
| methylthio | CSCNC(=O)C(N)OC(C)=O | CSCNC(=O)C([NH3+])OC(C)=O | 906.0 |
| amino | CC(=O)OC(N)C(=O)NCN | CC(=O)OC([NH3+])C(=O)NCN | 911.1 |
| vinyl | C=CCNC(=O)C(N)OC(C)=O | C=CCNC(=O)C([NH3+])OC(C)=O | 914.2 |
| methyl | CCNC(=O)C(N)OC(C)=O | CCNC(=O)C([NH3+])OC(C)=O | 914.9 |
| tert-butyl | CC(=O)OC(N)C(=O)NCC(C)(C)C | CC(=O)OC([NH3+])C(=O)NCC(C)(C)C | 922.7 |